**Conformers, calculated (isolated molecules, atoms numbered as in the SMILES, hydrogens last, from a machine-learned potential, ±0.4 kJ/mol)**

O=CC[C@@H](CCO)Cc1ccccc1

| conformer | shape | energy above the lowest (kJ/mol) |
| --- | --- | --- |
| 1 | O1-C2-C3-C4 5°; C2-C3-C4-C5 88°; C3-C4-C5-C6 -61°; C4-C5-C6-O7 -62°; C5-C6-O7-H23 78°; hydrogen bond O7-H···O1 2.00 Å | 0.0 |
| 2 | O1-C2-C3-C4 1°; C2-C3-C4-C5 67°; C3-C4-C5-C6 -142°; C4-C5-C6-O7 59°; C5-C6-O7-H23 21°; hydrogen bond O7-H···O1 2.14 Å | 1.8 |
| 3 | O1-C2-C3-C4 25°; C2-C3-C4-C5 81°; C3-C4-C5-C6 -59°; C4-C5-C6-O7 75°; C5-C6-O7-H23 -174° | 4.1 |
| 4 | O1-C2-C3-C4 9°; C2-C3-C4-C5 60°; C3-C4-C5-C6 48°; C4-C5-C6-O7 -75°; C5-C6-O7-H23 -58° | 7.1 |
| 5 | O1-C2-C3-C4 1°; C2-C3-C4-C5 -66°; C3-C4-C5-C6 -172°; C4-C5-C6-O7 54°; C5-C6-O7-H23 66° | 7.6 |

O=Cc1cc(Cc2ccccc2)on1

| conformer | shape | energy above the lowest (kJ/mol) |
| --- | --- | --- |
| 1 | O1-C2-C3-C4 0°; C4-C5-C6-C7 0°; C5-C6-C7-C8 88° | 0.0 |
| 2 | O1-C2-C3-C4 -1°; C4-C5-C6-C7 -100°; C5-C6-C7-C8 107° | 3.1 |
| 3 | O1-C2-C3-C4 -180°; C4-C5-C6-C7 0°; C5-C6-C7-C8 89° | 18.4 |
| 4 | O1-C2-C3-C4 -179°; C4-C5-C6-C7 -2°; C5-C6-C7-C8 -84° | 18.5 |

CN(C)c1ncc(F)cc1Cc1cncc2cnccc12

| conformer | shape | energy above the lowest (kJ/mol) |
| --- | --- | --- |
| 1 | C1-N2-C4-N5 17°; C9-C10-C11-C12 -46°; C10-C11-C12-C13 111° | 0.0 |
| 2 | C1-N2-C4-N5 -18°; C9-C10-C11-C12 52°; C10-C11-C12-C13 -107° | 0.1 |
| 3 | C1-N2-C4-N5 113°; C9-C10-C11-C12 42°; C10-C11-C12-C13 -111° | 0.1 |
| 4 | C1-N2-C4-N5 51°; C9-C10-C11-C12 116°; C10-C11-C12-C13 111° | 12.0 |

CCO[C@@]12CC[C@@H]3CCC[C@@H]3[C@@H]1CSCN2

| conformer | shape | energy above the lowest (kJ/mol) |
| --- | --- | --- |
| 1 | C1-C2-O3-C4 168°; C2-O3-C4-C5 60°; O3 on C4 equatorial; N16 on C4 axial; C8 on C7 equatorial; C10 on C11 axial; C13 on C12 equatorial; O3 on C4 axial; C5 on C4 equatorial; C11 on C12 axial | 0.0 |
| 2 | C1-C2-O3-C4 166°; C2-O3-C4-C5 57° | 3.5 |
| 3 | C1-C2-O3-C4 -121°; C2-O3-C4-C5 63°; O3 on C4 equatorial; N16 on C4 axial; C8 on C7 equatorial; C10 on C11 axial; C13 on C12 equatorial; O3 on C4 axial; C5 on C4 equatorial; C11 on C12 axial | 6.6 |
| 4 | C1-C2-O3-C4 -168°; C2-O3-C4-C5 -52°; O3 on C4 equatorial; N16 on C4 axial; C8 on C7 equatorial; C10 on C11 axial; C13 on C12 equatorial; O3 on C4 axial; C5 on C4 equatorial; C11 on C12 axial | 7.8 |

CCO[C@@]12CC[C@@H]3CCC[C@@H]3[C@H]1CSCN2

| conformer | shape | energy above the lowest (kJ/mol) |
| --- | --- | --- |
| 1 | C1-C2-O3-C4 168°; C2-O3-C4-C5 58°; O3 on C4 axial; N16 on C4 equatorial; C8 on C7 axial; C10 on C11 equatorial; C13 on C12 equatorial; O3 on C4 axial; C5 on C4 equatorial; C11 on C12 equatorial | 0.0 |
| 2 | C1-C2-O3-C4 169°; C2-O3-C4-C5 58°; O3 on C4 axial; N16 on C4 equatorial; C8 on C7 axial; C10 on C11 equatorial; C13 on C12 equatorial; O3 on C4 axial; C5 on C4 equatorial; C11 on C12 equatorial | 1.4 |
| 3 | C1-C2-O3-C4 158°; C2-O3-C4-C5 58° | 12.1 |

CCO[C@@]12CC[C@H]3CCC[C@@H]3[C@H]1CSCN2

| conformer | shape | energy above the lowest (kJ/mol) |
| --- | --- | --- |
| 1 | C1-C2-O3-C4 166°; C2-O3-C4-C5 57°; O3 on C4 axial; N16 on C4 equatorial; C8 on C7 equatorial; C10 on C11 equatorial; C13 on C12 equatorial; O3 on C4 axial; C5 on C4 equatorial; C11 on C12 equatorial | 0.0 |
| 2 | C1-C2-O3-C4 167°; C2-O3-C4-C5 53° | 29.7 |